## Geometry and vibrations, calculated (isolated molecules, Å, at the energy minimum)

### CC(=O)CCSC(=O)COC(F)(F)F, C7H9F3O3S

23
CC(=O)CCSC(=O)COC(F)(F)F C7H9F3O3S
C 0.792 -0.045 1.960
H -2.781 2.189 1.933
H -2.804 1.354 0.388
C -1.702 0.333 1.888
C -2.853 1.206 1.468
H 1.756 0.445 2.072
C 2.092 -0.525 -1.928
H 1.889 0.258 -2.655
H -0.219 1.585 0.962
H 0.620 -0.723 2.791
F 0.648 -1.163 -4.256
C -0.328 0.971 1.857
H -3.794 0.732 1.726
H -0.279 1.662 2.705
H 3.153 -0.759 -1.950
F -0.539 -0.673 -2.542
C 0.320 -1.575 -3.027
O -1.856 -0.815 2.239
S 0.884 -1.106 0.499
O 1.400 -1.732 -2.243
O 2.132 1.111 -0.223
F -0.293 -2.736 -3.124
C 1.760 0.006 -0.543

Frequencies (harmonic, cm-1): 19, 30, 45, 52, 69, 71, 106, 124, 161, 172, 267, 296, 315, 371, 426, 444, 470, 490, 506, 544, 595, 603, 628, 662, 687, 695, 754, 848, 870, 920, 980, 1004, 1030, 1077, 1099, 1156, 1184, 1196, 1208, 1241, 1248, 1319, 1324, 1330, 1383, 1387, 1406, 1443, 1459, 1474, 1486, 1486, 1725, 1777, 3028, 3043, 3086, 3089, 3094, 3114, 3150, 3154, 3165
Zero-point energy: 4.437 eV
Entropy at 298.15 K (vibrations below 60 cm^-1 counted as 60): 526.4 J/(mol K)
Rotational constants (GHz): 0.920, 0.349, 0.300

### CC(=O)CCSC(=O)COc1ccccc1, C12H14O3S

30
CC(=O)CCSC(=O)COc1ccccc1 C12H14O3S
H -2.725 2.304 0.867
C -2.375 -1.114 0.405
C 1.909 -0.579 -1.999
C 2.208 -1.053 0.719
O -3.044 -1.226 -0.598
C -2.306 0.200 1.163
H -1.665 -2.300 2.050
H 1.004 3.612 -1.344
H -1.879 -3.190 0.512
C -0.200 2.460 -0.006
H 1.755 1.021 1.002
C 2.224 -1.849 -1.544
H 2.624 -3.085 0.172
C 1.114 2.714 -0.738
C -2.656 1.388 0.287
H -3.585 1.212 -0.248
H -3.015 0.124 1.994
H 2.324 -1.227 1.780
S -1.401 1.627 -0.992
H 1.781 -0.371 -3.052
H 1.891 2.882 0.009
C 1.887 0.232 0.277
H 2.347 -2.652 -2.257
H -0.517 -2.069 0.737
C 1.745 0.463 -1.088
C -1.570 -2.253 0.965
C 2.377 -2.094 -0.180
O 1.443 1.681 -1.637
O -0.373 2.818 1.136
H -1.319 0.323 1.609

Frequencies (harmonic, cm-1): 21, 34, 51, 54, 63, 80, 109, 153, 156, 173, 250, 284, 300, 329, 384, 419, 422, 474, 479, 491, 517, 560, 598, 617, 622, 655, 695, 705, 753, 767, 798, 838, 846, 905, 927, 980, 981, 999, 1003, 1014, 1027, 1045, 1075, 1096, 1109, 1140, 1171, 1180, 1199, 1207, 1240, 1256, 1285, 1318, 1332, 1362, 1375, 1381, 1404, 1444, 1462, 1474, 1484, 1489, 1497, 1534, 1637, 1651, 1728, 1776, 3025, 3033, 3058, 3086, 3095, 3106, 3122, 3157, 3161, 3183, 3192, 3205, 3212, 3214
Zero-point energy: 6.493 eV
Entropy at 298.15 K (vibrations below 60 cm^-1 counted as 60): 539.6 J/(mol K)
Rotational constants (GHz): 0.570, 0.442, 0.312